Reaction energies (computed, gas phase, 298.15 K, machine-learned potential, ±0.8 kcal/mol):

reaction,type,ΔH (kcal/mol),ΔG (kcal/mol),log10 K
CC(=O)NCC#CCC(F)(F)F + hydrogen ([H][H]) = CC(=O)NCC=CCC(F)(F)F,hydrogenation of the C#C bond to C=C,-42.9,-33.3,24.4
CC(=O)NCC#CCC(F)(F)F + methane (C) = ethane (CC) + O=CNCC#CCC(F)(F)F,exchange of groups with methane,9.0,8.6,-6.3
C=CC(OC=CCO)OC(C)=O + water (O) = C=CC(OCC(O)CO)OC(C)=O,addition of water to the C=C bond,-10.6,0.6,-0.5
C=CC(OC=CCO)OC(C)=O = C=CC(OC=CC=O)OC(C)=O + hydrogen ([H][H]),loss of hydrogen from the alcohol,12.6,4.0,-3.0
C=Cc1ccnc(-c2ccccc2)n1 + chlorine (ClCl) = C=Cc1cc(Cl)nc(-c2ccccc2)n1 + hydrogen chloride (Cl),chlorination of the aromatic ring,-31.3,-30.7,22.5
C=Cc1ccnc(-c2ccccc2)n1 + water (O) = OCCc1ccnc(-c2ccccc2)n1,addition of water to the C=C bond,-9.1,2.5,-1.8
CCCNS(=O)(=O)CF + chlorine (ClCl) = O=S(=O)(CF)NCCCCl + hydrogen chloride (Cl),chlorination of a saturated carbon,-29.1,-28.0,20.5
CCCNS(=O)(=O)CF + chlorine (ClCl) = CCC(Cl)NS(=O)(=O)CF + hydrogen chloride (Cl),chlorination of a saturated carbon,-32.7,-31.7,23.3
CC(=O)ON1CC(C2CC2)CC1=O + methane (C) = ethane (CC) + O=CON1CC(C2CC2)CC1=O,exchange of groups with methane,12.3,11.3,-8.3
CC(=O)ON1CC(C2CC2)CC1=O + hydrogen ([H][H]) = CC(=O)ON1CC(C(C)C)CC1=O,opening of the three-membered ring with hydrogen,-36.2,-28.2,20.7
NCc1ccncc1C(F)(F)F + nitric acid (O[N+](=O)[O-]) = NCc1c([N+](=O)[O-])cncc1C(F)(F)F + water (O),nitration of the aromatic ring with nitric acid,-24.7,-22.8,16.7
NCc1ccncc1C(F)(F)F + chlorine (ClCl) = NC(Cl)c1ccncc1C(F)(F)F + hydrogen chloride (Cl),chlorination of a saturated carbon,-31.7,-31.0,22.7
CC(=O)OC(CN(C)C)c1ccccc1 + chlorine (ClCl) = CN(C)CC(OC(=O)CCl)c1ccccc1 + hydrogen chloride (Cl),chlorination of a saturated carbon,-23.5,-22.4,16.4
CC(=O)OC(CN(C)C)c1ccccc1 + methane (C) = CC(=O)OCCN(C)C + toluene (Cc1ccccc1),exchange of groups with methane,5.3,2.2,-1.6
NCc1ccc2ccc(O)cc2n1 + methane (C) = methylamine (CN) + Cc1ccc2ccc(O)cc2n1,exchange of groups with methane,4.4,2.3,-1.7
NCc1ccc2ccc(O)cc2n1 + chlorine (ClCl) = NC(Cl)c1ccc2ccc(O)cc2n1 + hydrogen chloride (Cl),chlorination of a saturated carbon,-34.7,-33.5,24.6